## Proton affinities of Cc1ccc(O)[nH]1 (calculated, gas phase, 298.15 K, machine-learned potential, ±0.4 kcal/mol)

| ion formed | atom | proton affinity (kcal/mol) |
| --- | --- | --- |
| Cc1ccc([OH2+])[nH]1 | O | 175.6 |